## Isomers (computed, gas phase, 298.15 K)

### C11H13NO2 (±0.6 kcal/mol)

| isomer | relative enthalpy (kcal/mol) |
| --- | --- |
| COC(=O)C/N=C/Cc1ccccc1 | 5.6 |
| CC(=O)OC/C=N/Cc1ccccc1 | 3.0 |
| CC(=O)OC/N=C/Cc1ccccc1 | 0.0 |
| C/N=C(/C=O)Cc1ccc(OC)cc1 | 24.8 |
| COC(=O)C/C=N/Cc1ccccc1 | 5.2 |
| C/N=C(\COc1ccccc1)[C@@H]1CO1 | 49.8 |

### C13H23NO (±0.7 kcal/mol)

| isomer | relative enthalpy (kcal/mol) |
| --- | --- |
| O=C(NC1CCCCC1)C1CCCCC1 | 0.0 |
| CC(=O)[C@@H]1CCC[C@@H]2CCNC[C@H]2[C@@H]1C | 26.3 |
| C1CC[C@@]23NCCC[C@@H]2CCC[C@@H]3OC1 | 31.8 |
| C1CC[C@@H]2COCC[C@@]23CNCC[C@H]3C1 | 34.5 |
| CC(=O)NC1C[C@@H]2CCCCCC[C@H]2C1 | 11.7 |
| C1CC[C@H]2[C@@H](C1)[C@@H]2OCC1CCNCC1 | 55.2 |
| C1CC[C@@H]2CCO[C@@H]3CCCC[C@]23NC1 | 30.3 |
| C(=N\C1CCCCC1)/[C@@H]1CCCCCO1 | 40.1 |

### C6H12N2 (±0.18 kcal/mol)

| isomer | relative enthalpy (kcal/mol) |
| --- | --- |
| C=CC/C(CN)=N\C | 0.0 |
| C=CC/C(CN)=N/C | 2.6 |

### C6H11NO2S (±0.2 kcal/mol)

| isomer | relative enthalpy (kcal/mol) |
| --- | --- |
| CC(=O)C[N@@]1C[C@H]1[S@](C)=O | 2.3 |
| CC(=O)C[N@@]1C[C@H]1[S@@](C)=O | 1.2 |
| CC(=O)C[N@@]1C[C@@H]1[S@@](C)=O | 0.0 |
| CC(=O)C[N@@]1C[C@@H]1[S@](C)=O | 0.6 |

### C8H10BrClN4O4S2 (±0.3 kcal/mol)

| isomer | relative enthalpy (kcal/mol) |
| --- | --- |
| COCSC(/C=N/O)=C(/Br)c1[nH]nc(S(N)(=O)=O)c1Cl | 0.0 |
| COCSC(/C=N\O)=C(\Br)c1[nH]nc(S(N)(=O)=O)c1Cl | 2.3 |
| COCSC(/C=N\O)=C(/Br)c1[nH]nc(S(N)(=O)=O)c1Cl | 2.1 |
| COCSC(/C=N/O)=C(\Br)c1[nH]nc(S(N)(=O)=O)c1Cl | 2.4 |

### C6H7F3O4 (±0.2 kcal/mol)

| isomer | relative enthalpy (kcal/mol) |
| --- | --- |
| CO/C(O)=C\C(=O)COC(F)(F)F | 14.3 |
| CO/C(O)=C/C(=O)COC(F)(F)F | 0.0 |